Geometry (calculated, gas phase, Å, at the energy minimum)

**O=S(=O)(c1ccccc1)[C@H]1CC[C@H]2CSCO[C@@H]21, C13H16O3S2**

Rotational constants (GHz): 0.511, 0.310, 0.220

34
C13H16O3S2
H 4.0021 0.9891 -0.7708
H 1.4829 3.1978 -0.2711
C -3.0056 -2.3165 0.9981
C 0.8199 0.5535 0.1627
C -1.4855 -1.4629 -0.6437
H -4.8062 -1.1821 1.2633
H 2.8826 3.2615 0.8082
C -1.8043 -2.4240 0.3099
O -0.0162 0.5511 1.2977
H 2.5579 1.3089 -1.7340
H -3.2680 -3.0560 1.7406
C 1.2061 -0.8534 -0.2752
S 0.8990 2.9857 2.0659
C -3.8719 -1.2613 0.7259
C -3.5480 -0.3146 -0.2409
C -2.3464 -0.4103 -0.9327
H 0.3041 1.0617 -0.6673
H 2.6294 -1.0811 -1.9420
H 2.6071 0.8235 1.2824
C 2.9331 0.7984 -0.8446
O 0.0312 -0.6716 -2.5947
H -1.1248 -3.2443 0.4934
H 1.2052 -1.5265 0.5814
H -0.9548 2.2791 0.7084
C -0.4394 1.8640 1.5802
H -4.2314 0.4937 -0.4586
C 1.9497 2.7387 0.6033
H -1.1237 1.8159 2.4223
C 2.1552 1.2540 0.3836
S 0.0723 -1.5534 -1.4604
H -2.0752 0.3037 -1.6971
O 0.4267 -2.9329 -1.6288
H 3.3272 -1.2840 -0.3441
C 2.6097 -0.7053 -0.9214

**O=S(=O)(c1ccccc1)[C@H]1CC[C@@H]2CSCO[C@@H]21, C13H16O3S2**

Rotational constants (GHz): 0.591, 0.252, 0.206

34
C13H16O3S2
H -0.8433 -4.7769 1.1347
C -2.5411 -3.5091 0.7807
C 0.3353 0.8826 0.2743
O 1.1731 -1.8802 -2.4114
O -0.5263 -0.0620 -2.4823
C 2.2858 0.7542 -1.2398
H 3.2733 0.3229 -1.1055
H -2.5164 -0.7219 -1.1635
C 1.2036 -0.0932 -0.5261
C -0.8352 -1.9818 -0.7621
H 1.6255 -0.8373 0.1481
C 0.6448 2.2484 -0.3471
S 0.2641 -1.0020 -1.7347
C 2.1389 2.1560 -0.6387
H -0.9191 3.4893 0.4739
H 2.4791 2.9351 -1.3192
C -0.3464 -3.1237 -0.1336
H -3.2092 -4.1084 1.3829
H 2.0845 0.7868 -2.3108
C -1.2079 -3.8863 0.6440
H -4.0601 -2.0926 0.2358
H -0.7346 0.6493 0.2340
O 0.7809 0.7601 1.6211
H 0.1087 2.2631 -1.3018
H 0.4312 1.4260 3.4930
H -0.9187 1.6621 2.3510
S 0.7444 3.3796 2.1889
C -2.1663 -1.5995 -0.6393
H 0.6857 -3.4139 -0.2722
C -3.0214 -2.3732 0.1377
C 0.1714 3.4398 0.4731
H 2.7000 2.2422 0.2915
C 0.1694 1.6939 2.4737
H 0.5464 4.3704 0.0496

**O=S(=O)(c1ccccc1)[C@H]1CCC[C@@H](F)C1, C12H15FO2S**

Rotational constants (GHz): 0.681, 0.343, 0.310

31
C12H15FO2S
H -0.6012 1.3580 2.0578
H 0.1165 -0.2703 -4.3758
C -0.9193 1.9785 -1.3979
H -0.0359 3.5840 -2.5090
H 0.6436 2.1432 -4.3976
H 1.8047 -2.8920 1.1963
H 0.6045 -2.6017 2.4395
O -2.6993 -1.2823 -0.4573
H 0.5131 -0.2454 3.5565
C -0.2510 2.5256 -2.4868
C 1.0455 0.1196 2.6738
H -0.4716 -2.5181 0.2127
C -0.8343 -0.2049 -2.4561
C -0.1657 0.3527 -3.5394
H -1.3591 -1.0007 1.9394
C 0.0546 0.6003 1.6325
C -0.7539 -0.5883 1.1234
H 2.5537 -0.5227 1.3232
C -1.1978 0.6148 -1.3916
C 0.1281 1.7129 -3.5511
H -1.0973 -1.2528 -2.4352
H 0.6797 -1.2904 -0.3145
H 0.6156 1.0505 0.8096
H -1.2449 2.5929 -0.5710
O -2.7870 0.9605 0.6284
H 2.6506 -1.2725 2.9146
F 1.8087 1.2061 3.0909
C 1.1425 -2.1329 1.6110
S -2.0434 -0.0867 -0.0109
C 1.9611 -0.9551 2.1332
C 0.1394 -1.6829 0.5513

**O=S(=O)(c1ccccc1)C1CCCC1, C11H14O2S**

Rotational constants (GHz): 1.223, 0.427, 0.385

28
C11H14O2S
C -1.5276 -2.3137 -0.2006
C -0.8041 -1.0213 0.2560
H 1.1677 -0.9018 1.2123
H 1.8821 4.5645 1.0703
H -1.6826 2.1789 1.1323
H -0.3332 4.0602 2.0421
H -1.2047 -0.6492 1.1981
H -2.0953 -2.7084 0.6412
C -0.1894 1.6362 -0.3074
H 2.7559 3.2134 -0.8041
H 0.4837 -3.2609 1.3852
C -0.3998 -3.2737 -0.5829
C 1.0498 1.9173 -0.8718
S -1.1364 0.2767 -0.9172
C 0.7207 -2.8993 0.3821
H -2.2310 -2.1312 -1.0108
C 1.7945 2.9792 -0.3706
C 0.0532 3.4558 1.2343
O -0.5870 -0.1117 -2.1870
C 0.6935 -1.3699 0.3525
C -0.7010 2.4006 0.7377
H 1.4031 1.3203 -1.7002
H -0.0817 -3.0753 -1.6071
H 1.6916 -3.3029 0.1009
H -0.7013 -4.3172 -0.5154
H 1.2061 -1.0240 -0.5463
C 1.2995 3.7409 0.6828
O -2.5264 0.6166 -0.8064